## Proton affinities (calculated, gas phase, 298.15 K, ±2 kJ/mol)

### OB(O)c1cscn1

ion formed: atom, proton affinity (kJ/mol)
OB(O)c1csc[nH+]1: N, 920.8

### Cc1cc(C(F)F)no1

Cc1cc(C(F)F)[nH+]o1: N, 841.2